Bond dissociation enthalpy by substituent, computed (isolated molecules, 298.15 K, machine-learned potential, ±0.02 eV)

substituent                molecule                        product                                  bond dissociation enthalpy (eV)
trifluoromethyl            CC(C)CC(=O)CC(F)(F)F            CC(C)[CH]C(=O)CC(F)(F)F + [H]            3.957
cyano                      CC(C)CC(=O)CC#N                 CC(C)[CH]C(=O)CC#N + [H]                 3.957
fluoro                     CC(C)CC(=O)CF                   CC(C)[CH]C(=O)CF + [H]                   3.957
nitro                      CC(C)CC(=O)C[N+](=O)[O-]        CC(C)[CH]C(=O)C[N+](=O)[O-] + [H]        3.958
methoxy                    COCC(=O)CC(C)C                  COCC(=O)[CH]C(C)C + [H]                  3.959
carbamoyl                  CC(C)CC(=O)CC(N)=O              CC(C)[CH]C(=O)CC(N)=O + [H]              3.961
formyl                     CC(C)CC(=O)CC=O                 CC(C)[CH]C(=O)CC=O + [H]                 3.962
chloro                     CC(C)CC(=O)CCl                  CC(C)[CH]C(=O)CCl + [H]                  3.963
dimethylamino              CC(C)CC(=O)CN(C)C               CC(C)[CH]C(=O)CN(C)C + [H]               3.964
methylsulfonyl             CC(C)CC(=O)CS(C)(=O)=O          CC(C)[CH]C(=O)CS(C)(=O)=O + [H]          3.967
ethynyl                    C#CCC(=O)CC(C)C                 C#CCC(=O)[CH]C(C)C + [H]                 3.972
tert-butyl                 CC(C)CC(=O)CC(C)(C)C            CC(C)[CH]C(=O)CC(C)(C)C + [H]            3.973
bromo                      CC(C)CC(=O)CBr                  CC(C)[CH]C(=O)CBr + [H]                  3.975
benzyl                     CC(C)CC(=O)CCc1ccccc1           CC(C)[CH]C(=O)CCc1ccccc1 + [H]           3.982
acetamido                  CC(=O)NCC(=O)CC(C)C             CC(=O)NCC(=O)[CH]C(C)C + [H]             3.984
methoxycarbonyl            COC(=O)CC(=O)CC(C)C             COC(=O)CC(=O)[CH]C(C)C + [H]             3.985
hydroxymethyl              CC(C)CC(=O)CCO                  CC(C)[CH]C(=O)CCO + [H]                  3.986
hydroxy                    CC(C)CC(=O)CO                   CC(C)[CH]C(=O)CO + [H]                   3.991
methylthio                 CSCC(=O)CC(C)C                  CSCC(=O)[CH]C(C)C + [H]                  3.991
mercapto                   CC(C)CC(=O)CS                   CC(C)[CH]C(=O)CS + [H]                   3.992
vinyl                      C=CCC(=O)CC(C)C                 C=CCC(=O)[CH]C(C)C + [H]                 3.993
acetyl                     CC(=O)CC(=O)CC(C)C              CC(=O)CC(=O)[CH]C(C)C + [H]              3.994
4-(trifluoromethyl)phenyl  CC(C)CC(=O)Cc1ccc(C(F)(F)F)cc1  CC(C)[CH]C(=O)Cc1ccc(C(F)(F)F)cc1 + [H]  3.996
cyclopropyl                CC(C)CC(=O)CC1CC1               CC(C)[CH]C(=O)CC1CC1 + [H]               3.999
H                          CC(=O)CC(C)C                    CC(=O)[CH]C(C)C + [H]                    4.000
carboxy                    CC(C)CC(=O)CC(=O)O              CC(C)[CH]C(=O)CC(=O)O + [H]              4.001
aminomethyl                CC(C)CC(=O)CCN                  CC(C)[CH]C(=O)CCN + [H]                  4.002
isopropyl                  CC(C)CC(=O)CC(C)C               CC(C)[CH]C(=O)CC(C)C + [H]               4.003
amino                      CC(C)CC(=O)CN                   CC(C)[CH]C(=O)CN + [H]                   4.003
methyl                     CCC(=O)CC(C)C                   CCC(=O)[CH]C(C)C + [H]                   4.004
acetoxy                    CC(=O)OCC(=O)CC(C)C             CC(=O)OCC(=O)[CH]C(C)C + [H]             4.006
ethyl                      CCCC(=O)CC(C)C                  CCCC(=O)[CH]C(C)C + [H]                  4.007
phenyl                     CC(C)CC(=O)Cc1ccccc1            CC(C)[CH]C(=O)Cc1ccccc1 + [H]            4.012